Conformers, computed (gas phase, atoms numbered as in the SMILES, hydrogens last, ±0.1 kcal/mol)

Nc1cccnc1C1CC1

conformer: shape, energy above the lowest (kcal/mol)
1: H11-N1-C2-C3 146°; N6-C7-C8-C9 -58°, 0.00
2: H11-N1-C2-C3 -149°; N6-C7-C8-C9 138°, 4.32

Nc1cccnc1N

1: H9-N1-C2-C3 138°; N6-C7-N8-H14 13°, 0.00
2: H9-N1-C2-C3 -36°; N6-C7-N8-H14 8°, 2.95

O=C(O)c1cccnc1C(F)(F)F

1: O1-C2-O3-H14 4°; O1-C2-C4-C5 38°; N8-C9-C10-F11 99°, 0.00
2: O1-C2-O3-H14 0°; O1-C2-C4-C5 -141°; N8-C9-C10-F11 101°, 0.46
3: O1-C2-O3-H14 -180°; O1-C2-C4-C5 39°; N8-C9-C10-F11 107°, 3.27
4: O1-C2-O3-H14 174°; O1-C2-C4-C5 112°; N8-C9-C10-F11 27°, 5.65

O=C(O)c1cccnc1O

1: O1-C2-O3-H11 0°; O1-C2-C4-C5 180°; N8-C9-O10-H15 -180°; hydrogen bond O10-H···O1 1.76 Å, 0.00
2: O1-C2-O3-H11 180°; O1-C2-C4-C5 0°; N8-C9-O10-H15 0°, 3.17
3: O1-C2-O3-H11 0°; O1-C2-C4-C5 0°; N8-C9-O10-H15 180°, 3.73
4: O1-C2-O3-H11 0°; O1-C2-C4-C5 0°; N8-C9-O10-H15 0°, 4.36
5: O1-C2-O3-H11 0°; O1-C2-C4-C5 -180°; N8-C9-O10-H15 0°, 4.96

O=C(O)c1cccnc1S

1: O1-C2-O3-H11 0°; O1-C2-C4-C5 -180°; N8-C9-S10-H15 0°, 0.00
2: O1-C2-O3-H11 0°; O1-C2-C4-C5 180°; N8-C9-S10-H15 -180°, 0.65
3: O1-C2-O3-H11 0°; O1-C2-C4-C5 0°; N8-C9-S10-H15 0°, 1.37
4: O1-C2-O3-H11 1°; O1-C2-C4-C5 10°; N8-C9-S10-H15 179°, 3.57
5: O1-C2-O3-H11 -178°; O1-C2-C4-C5 25°; N8-C9-S10-H15 18°, 5.66

O=C(O)c1cccnc1[N+](=O)[O-]

1: O1-C2-O3-H13 3°; O1-C2-C4-C5 21°; N8-C9-N10-O11 -110°, 0.00
2: O1-C2-O3-H13 180°; O1-C2-C4-C5 -26°; N8-C9-N10-O11 50°; hydrogen bond O3-H···O12 1.73 Å, 2.66
3: O1-C2-O3-H13 169°; O1-C2-C4-C5 88°; N8-C9-N10-O11 154°, 6.16